## Enthalpies of isomers (calculated, isolated molecules, 298.15 K)

### CH5FOSi (±0.9 kJ/mol)

isomer: enthalpy above the lowest of these (kJ/mol)
CO[SiH2]F: 0
OC[SiH2]F: 127
FCO[SiH3]: 203

### C7H11NO (±0.8 kJ/mol)

C=C[C@@H]1C[C@@H]1NC(C)=O: 0
C=C[C@@H]1C[C@H]1NC(C)=O: 0

### C8H14O3 (±0.9 kJ/mol)

CC[C@@H]1COC[C@H]1C(=O)OC: 0
CC[C@@H]1COC[C@@H]1C(=O)OC: 4

### C12H16N2O2S (±1.1 kJ/mol)

O=S(=O)(Nc1ccncc1)[C@@H]1CC[C@H]2CC[C@H]21: 0
O=S(=O)(Nc1ccncc1)[C@@H]1CC[C@@H]2CC[C@@H]21: 3
O=S(=O)(Nc1ccncc1)[C@@H]1CC[C@@H]2CC[C@H]21: 80
O=S(=O)(Nc1ccncc1)[C@@H]1CC[C@H]2CC[C@@H]21: 84

### C8H13NO (±0.8 kJ/mol)

OCC/N=C/C=C/C1CC1: 0
OCC/N=C\C=C\C1CC1: 10
OCC/N=C/C=C\C1CC1: 17
OCC/N=C\C=C/C1CC1: 18

### C12H22F3N3O2S (±1.3 kJ/mol)

CO[C@@]1(C[C@]2(N(C)CC(F)(F)F)N[C@H](N)CS2)CCOC1: 0
CO[C@@]1(C[C@@]2(N(C)CC(F)(F)F)N[C@@H](N)CS2)CCOC1: 9
CO[C@@]1(C[C@@]2(N(C)CC(F)(F)F)N[C@H](N)CS2)CCOC1: 11
CO[C@@]1(C[C@]2(N(C)CC(F)(F)F)N[C@@H](N)CS2)CCOC1: 15

### C5H3F3O (±1.7 kJ/mol)

FC(F)(F)c1ccoc1: 0
FC(F)(F)c1ccco1: 2
Fc1ccc(C(F)F)o1: 61

### C10H15N (±2 kJ/mol)

N#CC[C@@H]1C[C@H]2CCC[C@@H]1C2: 0
C=CC[C@@H]1CC[C@@H](CC#N)C1: 75
N#C[C@H]1CC[C@H](C2CC2)CC1: 77
N#C[C@@H]1CC[C@H](C2CCC2)C1: 94
N#CC[C@@H]1CC[C@@H](C2CC2)C1: 100